Calculated effects of one substituent (gas phase, 298.15 K, machine-learned potential, ±0.02 eV)

Bond dissociation enthalpy:

{"substituent": "dimethylamino", "molecule": "CN(C)c1cccc(CCC(=O)O)c1", "product": "CN(C)c1cccc(C[CH]C(=O)O)c1 + [H]", "bond_dissociation_enthalpy_ev": 4.067}
{"substituent": "methoxy", "molecule": "COc1cccc(CCC(=O)O)c1", "product": "COc1cccc(C[CH]C(=O)O)c1 + [H]", "bond_dissociation_enthalpy_ev": 4.073}
{"substituent": "acetyl", "molecule": "CC(=O)c1cccc(CCC(=O)O)c1", "product": "CC(=O)c1cccc(C[CH]C(=O)O)c1 + [H]", "bond_dissociation_enthalpy_ev": 4.091}
{"substituent": "trifluoromethyl", "molecule": "O=C(O)CCc1cccc(C(F)(F)F)c1", "product": "O=C(O)[CH]Cc1cccc(C(F)(F)F)c1 + [H]", "bond_dissociation_enthalpy_ev": 4.097}
{"substituent": "hydroxy", "molecule": "O=C(O)CCc1cccc(O)c1", "product": "O=C(O)[CH]Cc1cccc(O)c1 + [H]", "bond_dissociation_enthalpy_ev": 4.100}
{"substituent": "cyano", "molecule": "N#Cc1cccc(CCC(=O)O)c1", "product": "N#Cc1cccc(C[CH]C(=O)O)c1 + [H]", "bond_dissociation_enthalpy_ev": 4.100}
{"substituent": "methylsulfonyl", "molecule": "CS(=O)(=O)c1cccc(CCC(=O)O)c1", "product": "CS(=O)(=O)c1cccc(C[CH]C(=O)O)c1 + [H]", "bond_dissociation_enthalpy_ev": 4.101}
{"substituent": "cyclopropyl", "molecule": "O=C(O)CCc1cccc(C2CC2)c1", "product": "O=C(O)[CH]Cc1cccc(C2CC2)c1 + [H]", "bond_dissociation_enthalpy_ev": 4.104}
{"substituent": "nitro", "molecule": "O=C(O)CCc1cccc([N+](=O)[O-])c1", "product": "O=C(O)[CH]Cc1cccc([N+](=O)[O-])c1 + [H]", "bond_dissociation_enthalpy_ev": 4.104}
{"substituent": "methoxycarbonyl", "molecule": "COC(=O)c1cccc(CCC(=O)O)c1", "product": "COC(=O)c1cccc(C[CH]C(=O)O)c1 + [H]", "bond_dissociation_enthalpy_ev": 4.105}
{"substituent": "carbamoyl", "molecule": "NC(=O)c1cccc(CCC(=O)O)c1", "product": "NC(=O)c1cccc(C[CH]C(=O)O)c1 + [H]", "bond_dissociation_enthalpy_ev": 4.140}
{"substituent": "benzyl", "molecule": "O=C(O)CCc1cccc(Cc2ccccc2)c1", "product": "O=C(O)[CH]Cc1cccc(Cc2ccccc2)c1 + [H]", "bond_dissociation_enthalpy_ev": 4.157}

{"substituent": "chloro", "molecule": "C#CCC(N)CCl", "product": "C#CC[CH]CCl + [NH2]", "bond_dissociation_enthalpy_ev": 3.776}
{"substituent": "isopropyl", "molecule": "C#CCC(N)CC(C)C", "product": "C#CC[CH]CC(C)C + [NH2]", "bond_dissociation_enthalpy_ev": 3.804}
{"substituent": "H", "molecule": "C#CCC(C)N", "product": "C#CC[CH]C + [NH2]", "bond_dissociation_enthalpy_ev": 3.809}
{"substituent": "methyl", "molecule": "C#CCC(N)CC", "product": "C#CC[CH]CC + [NH2]", "bond_dissociation_enthalpy_ev": 3.809}
{"substituent": "cyclopropyl", "molecule": "C#CCC(N)CC1CC1", "product": "C#CC[CH]CC1CC1 + [NH2]", "bond_dissociation_enthalpy_ev": 3.810}
{"substituent": "carboxy", "molecule": "C#CCC(N)CC(=O)O", "product": "C#CC[CH]CC(=O)O + [NH2]", "bond_dissociation_enthalpy_ev": 3.856}
{"substituent": "amino", "molecule": "C#CCC(N)CN", "product": "C#CC[CH]CN + [NH2]", "bond_dissociation_enthalpy_ev": 3.862}
{"substituent": "methoxy", "molecule": "C#CCC(N)COC", "product": "C#CC[CH]COC + [NH2]", "bond_dissociation_enthalpy_ev": 3.869}
{"substituent": "carbamoyl", "molecule": "C#CCC(N)CC(N)=O", "product": "C#CC[CH]CC(N)=O + [NH2]", "bond_dissociation_enthalpy_ev": 3.878}
{"substituent": "acetamido", "molecule": "C#CCC(N)CNC(C)=O", "product": "C#CC[CH]CNC(C)=O + [NH2]", "bond_dissociation_enthalpy_ev": 3.887}
{"substituent": "ethynyl", "molecule": "C#CCC(N)CC#C", "product": "C#CC[CH]CC#C + [NH2]", "bond_dissociation_enthalpy_ev": 3.892}
{"substituent": "hydroxy", "molecule": "C#CCC(N)CO", "product": "C#CC[CH]CO + [NH2]", "bond_dissociation_enthalpy_ev": 3.914}

Deprotonation enthalpy:

{"substituent": "trifluoromethyl", "molecule": "FC(F)(F)c1cc[nH]n1", "product": "FC(F)(F)c1cc[n-]n1", "deprotonation_enthalpy_ev": 14.739}
{"substituent": "4-pyridyl", "molecule": "c1cc(-c2cc[nH]n2)ccn1", "product": "c1cc(-c2cc[n-]n2)ccn1", "deprotonation_enthalpy_ev": 14.795}
{"substituent": "acetoxy", "molecule": "CC(=O)Oc1cc[nH]n1", "product": "CC(=O)Oc1cc[n-]n1", "deprotonation_enthalpy_ev": 14.903}
{"substituent": "chloro", "molecule": "Clc1cc[nH]n1", "product": "Clc1cc[n-]n1", "deprotonation_enthalpy_ev": 14.951}
{"substituent": "phenoxy", "molecule": "c1ccc(Oc2cc[nH]n2)cc1", "product": "c1ccc(Oc2cc[n-]n2)cc1", "deprotonation_enthalpy_ev": 14.971}
{"substituent": "dihydroxyboryl", "molecule": "OB(O)c1cc[nH]n1", "product": "OB(O)c1cc[n-]n1", "deprotonation_enthalpy_ev": 14.972}
{"substituent": "2-oxopropyl", "molecule": "CC(=O)Cc1cc[nH]n1", "product": "CC(=O)Cc1cc[n-]n1", "deprotonation_enthalpy_ev": 15.036}
{"substituent": "fluoro", "molecule": "Fc1cc[nH]n1", "product": "Fc1cc[n-]n1", "deprotonation_enthalpy_ev": 15.097}
{"substituent": "4-methoxyphenyl", "molecule": "COc1ccc(-c2cc[nH]n2)cc1", "product": "COc1ccc(-c2cc[n-]n2)cc1", "deprotonation_enthalpy_ev": 15.106}
{"substituent": "cyclopropyl", "molecule": "c1cc(C2CC2)n[nH]1", "product": "c1cc(C2CC2)n[n-]1", "deprotonation_enthalpy_ev": 15.340}
{"substituent": "isopropyl", "molecule": "CC(C)c1cc[nH]n1", "product": "CC(C)c1cc[n-]n1", "deprotonation_enthalpy_ev": 15.360}
{"substituent": "amino", "molecule": "Nc1cc[nH]n1", "product": "Nc1cc[n-]n1", "deprotonation_enthalpy_ev": 15.439}